# Conformers of CC(=O)NCC(=N)Oc1ccccc1, computed (gas phase, atoms numbered as in the SMILES, hydrogens last, from a machine-learned potential, ±0.1 kcal/mol)

| conformer | shape | energy above the lowest (kcal/mol) |
| --- | --- | --- |
| 1 | C1-C2-N4-C5 179°; C2-N4-C5-C6 -180°; N4-C5-C6-N7 0°; C5-C6-O8-C9 0°; C6-O8-C9-C10 -91° | 0.00 |
| 2 | C1-C2-N4-C5 -176°; C2-N4-C5-C6 -99°; N4-C5-C6-N7 6°; C5-C6-O8-C9 -176°; C6-O8-C9-C10 -111° | 0.05 |
| 3 | C1-C2-N4-C5 -174°; C2-N4-C5-C6 55°; N4-C5-C6-N7 -150°; C5-C6-O8-C9 -165°; C6-O8-C9-C10 -114° | 0.24 |
| 4 | C1-C2-N4-C5 -177°; C2-N4-C5-C6 81°; N4-C5-C6-N7 -87°; C5-C6-O8-C9 -175°; C6-O8-C9-C10 -108° | 1.11 |
| 5 | C1-C2-N4-C5 -179°; C2-N4-C5-C6 81°; N4-C5-C6-N7 -64°; C5-C6-O8-C9 177°; C6-O8-C9-C10 118°; hydrogen bond N7-H···O3 2.25 Å | 1.26 |